Computed bonds broken and formed (gas phase, 298.15 K, bond dissociation enthalpies in kJ/mol, from a machine-learned potential, ±2 kJ/mol)

COC=CCOC(C)=O + S → CS + CC(=O)OCC=CO; broken C-O in COC=CCOC(C)=O 264, S-H in S 380; formed C-S in CS 311, O-H in CC(=O)OCC=CO 371; ΔH 644 - 682 = -38 kJ/mol

COCC=CCBr + Br → CBr + OCC=CCBr; broken C-O in COCC=CCBr 352, Br-H in Br 365; formed C-Br in CBr 294, O-H in OCC=CCBr 443; ΔH 717 - 737 = -20 kJ/mol

COCC=CCC=O + N → CN + O=CCC=CCO; broken C-O in COCC=CCC=O 352, N-H in N 449; formed C-N in CN 352, O-H in O=CCC=CCO 443; ΔH 801 - 795 = 6 kJ/mol